Computed positions (Å), relaxed molecules. Atoms in the order of the SMILES, hydrogens last

atom x y z
C1 -2.202 -0.840 -1.422
P2 -1.618 0.466 -0.278
C3 -1.944 -0.368 1.325
C4 0.241 0.193 -0.417
O5 0.528 0.528 -1.766
C6 0.578 -1.219 -0.163
N7 0.804 -2.333 0.062
C8 0.981 1.102 0.570
Si9 2.861 0.969 0.534
H10 -1.805 -1.823 -1.166
H11 -1.911 -0.582 -2.437
H12 -3.290 -0.872 -1.372
H13 -3.026 -0.426 1.445
H14 -1.555 0.223 2.152
H15 -1.532 -1.376 1.368
H16 1.481 0.518 -1.892
H17 0.683 2.128 0.343
H18 0.648 0.887 1.589
H19 3.444 2.156 1.184
H20 3.311 -0.257 1.215
H21 3.322 0.923 -0.873

Bonds of each atom but hydrogen, with their lengths:
C1: P2 1.832, H10 1.091, H11 1.087, H12 1.090
P2: C1 1.832, C3 1.836, C4 1.884
C3: P2 1.836, H13 1.090, H14 1.088, H15 1.090
C4: P2 1.884, O5 1.419, C6 1.474, C8 1.532
O5: C4 1.419, H16 0.961
C6: C4 1.474, N7 1.159
N7: C6 1.159
C8: C4 1.532, Si9 1.885, H17 1.092, H18 1.093
Si9: C8 1.885, H19 1.474, H20 1.473, H21 1.481

Triple bond: C6#N7

SMILES: CP(C)[C@](O)(C#N)C[SiH3]

atom x y z
C1 -1.806 -1.796 -1.856
S2 -1.823 -1.317 -0.116
C3 -1.428 0.381 -0.293
C4 -0.418 1.088 0.246
N5 0.652 0.717 1.052
C6 1.736 1.688 1.119
C7 1.055 -0.617 1.151
Br8 1.942 -1.314 -0.528
H9 -2.495 -1.173 -2.423
H10 -2.136 -2.830 -1.903
H11 -0.798 -1.710 -2.253
H12 -2.139 0.956 -0.872
H13 -0.431 2.153 0.054
H14 2.371 1.454 1.970
H15 1.321 2.682 1.259
H16 2.343 1.673 0.210
H17 1.827 -0.735 1.901
H18 0.227 -1.299 1.280

Bonds of each atom but hydrogen, with their lengths:
C1: S2 1.805, H9 1.088, H10 1.086, H11 1.087
S2: C1 1.805, C3 1.752
C3: S2 1.752, C4 1.346, H12 1.082
C4: C3 1.346, N5 1.390, H13 1.082
N5: C4 1.390, C6 1.457, C7 1.397
C6: N5 1.457, H14 1.087, H15 1.086, H16 1.093
C7: N5 1.397, Br8 2.023, H17 1.083, H18 1.080
Br8: C7 2.023

Double bond: C3=C4

SMILES: CS/C=C\N(C)CBr

atom x y z
O1 -0.767 -2.823 -0.061
P2 -1.634 -1.943 -0.835
O3 -3.175 -2.172 -0.581
O4 -1.438 -2.057 -2.404
O5 -1.538 -0.401 -0.609
C6 -0.451 0.410 -1.130
C7 -0.736 1.821 -0.659
C8 -0.608 1.938 0.856
C9 0.763 1.471 1.332
C10 1.035 0.040 0.870
C11 2.403 -0.416 1.313
F12 3.381 0.356 0.810
F13 2.528 -0.378 2.647
F14 2.663 -1.670 0.930
C15 0.903 -0.085 -0.645
H16 -3.302 -2.867 0.071
H17 -1.049 -2.903 -2.640
H18 -0.501 0.346 -2.217
H19 -1.731 2.114 -0.990
H20 -0.017 2.485 -1.145
H21 -1.385 1.336 1.330
H22 -0.773 2.972 1.161
H23 0.831 1.532 2.417
H24 1.535 2.127 0.921
H25 0.332 -0.648 1.344
H26 1.663 0.531 -1.131
H27 1.067 -1.116 -0.954

Bonds of each atom but hydrogen, with their lengths:
O1: P2 1.458
P2: O1 1.458, O3 1.578, O4 1.585, O5 1.561
O3: P2 1.578, H16 0.961
O4: P2 1.585, H17 0.961
O5: P2 1.561, C6 1.453
C6: O5 1.453, C7 1.515, C15 1.521, H18 1.090
C7: C6 1.515, C8 1.525, H19 1.089, H20 1.093
C8: C7 1.525, C9 1.525, H21 1.091, H22 1.091
C9: C8 1.525, C10 1.528, H23 1.089, H24 1.093
C10: C9 1.528, C11 1.509, C15 1.526, H25 1.092
C11: C10 1.509, F12 1.344, F13 1.340, F14 1.337
F12: C11 1.344
F13: C11 1.340
F14: C11 1.337
C15: C6 1.521, C10 1.526, H26 1.092, H27 1.089

Double bond: O1=P2

SMILES: O=P(O)(O)O[C@H]1CCC[C@H](C(F)(F)F)C1

atom x y z
N1 -0.908 0.623 -2.221
C2 -0.775 -0.739 -1.724
C3 -1.223 -0.957 -0.270
C4 -0.408 -0.127 0.675
N5 -0.779 0.979 1.200
O6 -2.076 1.355 0.789
C7 0.977 -0.578 0.957
C8 1.909 0.244 1.794
C9 2.131 0.169 0.315
H10 -0.343 1.249 -1.661
H11 -1.862 0.938 -2.097
H12 -1.357 -1.397 -2.369
H13 0.270 -1.034 -1.830
H14 -2.277 -0.711 -0.168
H15 -1.089 -2.009 -0.012
H16 -2.220 2.147 1.310
H17 1.089 -1.652 1.008
H18 1.511 1.163 2.194
H19 2.591 -0.292 2.435
H20 1.875 1.040 -0.268
H21 2.961 -0.412 -0.056

Bonds of each atom but hydrogen, with their lengths:
N1: C2 1.456, H10 1.012, H11 1.012
C2: N1 1.456, C3 1.537, H12 1.090, H13 1.091
C3: C2 1.537, C4 1.499, H14 1.087, H15 1.091
C4: C3 1.499, N5 1.279, C7 1.484
N5: C4 1.279, O6 1.412
O6: N5 1.412, H16 0.959
C7: C4 1.484, C8 1.498, C9 1.517, H17 1.081
C8: C7 1.498, C9 1.497, H18 1.078, H19 1.079
C9: C7 1.517, C8 1.497, H20 1.079, H21 1.079

Double bond: C4=N5

SMILES: NCC/C(=N\O)C1CC1

atom x y z
Cl1 -3.270 3.239 0.520
C2 -2.176 1.922 -0.019
C3 -2.265 0.753 0.944
C4 -1.318 -0.363 0.513
C5 0.123 0.145 0.406
C6 1.077 -0.952 0.013
C7 2.116 -1.341 0.852
C8 2.979 -2.356 0.452
N9 2.878 -3.002 -0.711
C10 1.878 -2.625 -1.513
C11 0.968 -1.625 -1.204
C12 0.188 1.328 -0.563
C13 -0.758 2.447 -0.134
H14 -2.547 1.626 -1.001
H15 -3.292 0.393 0.996
H16 -1.994 1.107 1.943
H17 -1.632 -0.757 -0.458
H18 -1.370 -1.192 1.221
H19 0.424 0.506 1.394
H20 2.258 -0.860 1.810
H21 3.790 -2.665 1.098
H22 1.803 -3.153 -2.456
H23 0.186 -1.380 -1.910
H24 1.210 1.706 -0.624
H25 -0.082 0.984 -1.566
H26 -0.725 3.274 -0.843
H27 -0.453 2.839 0.840

Bonds of each atom but hydrogen, with their lengths:
Cl1: C2 1.795
C2: Cl1 1.795, C3 1.517, C13 1.516, H14 1.091
C3: C2 1.517, C4 1.526, H15 1.090, H16 1.094
C4: C3 1.526, C5 1.532, H17 1.094, H18 1.091
C5: C4 1.532, C6 1.506, C12 1.531, H19 1.094
C6: C5 1.506, C7 1.391, C11 1.395
C7: C6 1.391, C8 1.391, H20 1.081
C8: C7 1.391, N9 1.334, H21 1.082
N9: C8 1.334, C10 1.336
C10: N9 1.336, C11 1.387, H22 1.083
C11: C6 1.395, C10 1.387, H23 1.082
C12: C5 1.531, C13 1.527, H24 1.091, H25 1.094
C13: C2 1.516, C12 1.527, H26 1.090, H27 1.093

Aromatic bonds: C6:C7, C6:C11, C7:C8, C8:N9, N9:C10, C10:C11

SMILES: Cl[C@@H]1CC[C@@H](c2ccncc2)CC1

atom x y z
C1 -0.844 3.462 -1.068
S2 -0.573 2.677 0.517
O3 0.824 2.953 0.921
C4 -0.559 0.959 -0.136
C5 -1.984 0.506 -0.387
O6 -2.689 0.796 -1.310
O7 -2.386 -0.290 0.625
C8 -1.360 -0.392 1.631
C9 -0.050 0.010 0.951
C10 0.712 -1.138 0.341
C11 2.099 -1.076 0.250
C12 2.786 -2.125 -0.347
N13 2.192 -3.209 -0.853
C14 0.862 -3.259 -0.766
C15 0.083 -2.263 -0.186
H16 -1.748 3.053 -1.516
H17 0.029 3.270 -1.689
H18 -0.949 4.527 -0.883
H19 0.034 0.960 -1.048
H20 -1.361 -1.414 1.996
H21 -1.616 0.288 2.443
H22 0.606 0.542 1.639
H23 2.637 -0.222 0.640
H24 3.865 -2.096 -0.419
H25 0.392 -4.141 -1.181
H26 -0.993 -2.377 -0.158

Bonds of each atom but hydrogen, with their lengths:
C1: S2 1.789, H16 1.089, H17 1.088, H18 1.086
S2: C1 1.789, O3 1.480, C4 1.838
O3: S2 1.480
C4: S2 1.838, C5 1.516, C9 1.530, H19 1.088
C5: C4 1.516, O6 1.197, O7 1.349
O6: C5 1.197
O7: C5 1.349, C8 1.441
C8: O7 1.441, C9 1.530, H20 1.085, H21 1.090
C9: C4 1.530, C8 1.530, C10 1.507, H22 1.089
C10: C9 1.507, C11 1.391, C15 1.392
C11: C10 1.391, C12 1.389, H23 1.082
C12: C11 1.389, N13 1.336, H24 1.082
N13: C12 1.336, C14 1.334
C14: N13 1.334, C15 1.391, H25 1.082
C15: C10 1.392, C14 1.391, H26 1.082

Double bonds: S2=O3, C5=O6
Aromatic bonds: C10:C11, C10:C15, C11:C12, C12:N13, N13:C14, C14:C15

SMILES: C[S@](=O)[C@@H]1C(=O)OC[C@H]1c1ccncc1

atom x y z
N1 4.249 0.752 2.243
C2 3.210 0.628 1.746
C3 1.924 0.476 1.131
C4 0.877 1.332 1.479
C5 -0.360 1.175 0.879
C6 -0.591 0.174 -0.074
C7 -1.926 0.080 -0.656
C8 -2.394 -0.781 -1.568
O9 -1.643 -1.766 -2.132
C10 0.472 -0.677 -0.413
C11 1.714 -0.527 0.184
H12 1.040 2.109 2.211
H13 -1.169 1.840 1.150
H14 -2.649 0.804 -0.305
H15 -3.421 -0.719 -1.900
H16 -2.184 -2.257 -2.752
H17 0.325 -1.456 -1.143
H18 2.527 -1.186 -0.081

Bonds of each atom but hydrogen, with their lengths:
N1: C2 1.158
C2: N1 1.158, C3 1.434
C3: C2 1.434, C4 1.396, C11 1.395
C4: C3 1.396, C5 1.384, H12 1.080
C5: C4 1.384, C6 1.401, H13 1.082
C6: C5 1.401, C7 1.459, C10 1.403
C7: C6 1.459, C8 1.339, H14 1.082
C8: C7 1.339, O9 1.361, H15 1.081
O9: C8 1.361, H16 0.958
C10: C6 1.403, C11 1.386, H17 1.078
C11: C3 1.395, C10 1.386, H18 1.080

Double bond: C7=C8
Triple bond: N1#C2
Aromatic bonds: C3:C4, C3:C11, C4:C5, C5:C6, C6:C10, C10:C11

SMILES: N#Cc1ccc(/C=C\O)cc1

atom x y z
C1 -0.879 -2.404 -2.432
S2 -2.068 -2.105 -1.113
C3 -1.524 -0.467 -0.582
C4 -0.212 -0.439 0.196
C5 -0.350 -1.096 1.566
N6 -1.290 -0.358 2.413
C7 0.285 0.991 0.313
C8 0.797 1.708 -0.959
C9 1.895 2.363 -0.092
C10 1.670 1.248 0.953
H11 -0.926 -1.607 -3.173
H12 0.136 -2.490 -2.049
H13 -1.155 -3.342 -2.904
H14 -2.323 -0.084 0.052
H15 -1.461 0.168 -1.468
H16 0.547 -1.002 -0.359
H17 -0.743 -2.103 1.429
H18 0.646 -1.191 2.013
H19 -1.569 -0.926 3.200
H20 -0.850 0.467 2.797
H21 -0.472 1.612 0.799
H22 1.224 0.987 -1.658
H23 0.111 2.361 -1.494
H24 2.891 2.464 -0.519
H25 1.571 3.330 0.288
H26 2.337 0.402 0.776
H27 1.711 1.516 2.007

Bonds of each atom but hydrogen, with their lengths:
C1: S2 1.801, H11 1.089, H12 1.088, H13 1.086
S2: C1 1.801, C3 1.806
C3: S2 1.806, C4 1.526, H14 1.090, H15 1.092
C4: C3 1.526, C5 1.526, C7 1.518, H16 1.096
C5: C4 1.526, N6 1.465, H17 1.090, H18 1.096
N6: C5 1.465, H19 1.010, H20 1.011
C7: C4 1.518, C8 1.547, C10 1.547, H21 1.093
C8: C7 1.547, C9 1.545, H22 1.091, H23 1.088
C9: C8 1.545, C10 1.545, H24 1.088, H25 1.088
C10: C7 1.547, C9 1.545, H26 1.092, H27 1.088

SMILES: CSC[C@H](CN)C1CCC1